## Reaction thermochemistry (computed, gas phase, 298.15 K, ±2 to 5 kJ/mol)

reaction: type | heat of reaction (kJ/mol) | ΔG (kJ/mol)
CCc1cccc(NCS(C)(=O)=O)c1 + nitric acid, O[N+](=O)[O-] -> CCc1cc(NCS(C)(=O)=O)ccc1[N+](=O)[O-] + water, O: nitration of the aromatic ring with nitric acid | -120 | -111
CCc1cccc(NCS(C)(=O)=O)c1 + chlorine, ClCl -> CCc1cccc(NC(Cl)S(C)(=O)=O)c1 + hydrogen chloride, Cl: chlorination of a saturated carbon | -114 | -111
CCc1cccc(NCS(C)(=O)=O)c1 + nitric acid, O[N+](=O)[O-] -> CCc1cc(NCS(C)(=O)=O)cc([N+](=O)[O-])c1 + water, O: nitration of the aromatic ring with nitric acid | -125 | -118
CCc1cccc(NCS(C)(=O)=O)c1 + chlorine, ClCl -> CCc1cc(Cl)cc(NCS(C)(=O)=O)c1 + hydrogen chloride, Cl: chlorination of the aromatic ring | -123 | -120
CCc1cccc(NCS(C)(=O)=O)c1 + chlorine, ClCl -> CCc1cc(NCS(C)(=O)=O)ccc1Cl + hydrogen chloride, Cl: chlorination of the aromatic ring | -122 | -119
CCc1cccc(NCS(C)(=O)=O)c1 + chlorine, ClCl -> CCc1cccc(NCS(=O)(=O)CCl)c1 + hydrogen chloride, Cl: chlorination of a saturated carbon | -99 | -94
CCc1cccc(NCS(C)(=O)=O)c1 + methane, C -> ethane, CC + Cc1cccc(NCS(C)(=O)=O)c1: exchange of groups with methane | 11 | 5
CC(=O)NC1CC(C(N)=O)CCC1=O + hydrogen, [H][H] -> CC(=O)NC1CC(C(N)=O)CCC1O: hydrogenation of the C=O bond | -51 | -15
CC(=O)NC1CC(C(N)=O)CCC1=O + hydrogen cyanide, C#N -> CC(=O)NC1CC(C(N)=O)CCC1(O)C#N: addition of hydrogen cyanide to the carbonyl group | -48 | -2
CC(=O)NC1CC(C(N)=O)CCC1=O + water, O -> acetic acid, CC(=O)O + NC(=O)C1CCC(=O)C(N)C1: hydrolysis of the C(=O)-N bond | 42 | 28
CC(=O)NC1CC(C(N)=O)CCC1=O + methanol, CO -> COC1(O)CCC(C(N)=O)CC1NC(C)=O: addition of methanol to the carbonyl group | -34 | 18
CC(=O)NC1CC(C(N)=O)CCC1=O + methane, C -> ethane, CC + NC(=O)C1CCC(=O)C(NC=O)C1: exchange of groups with methane | 49 | 43
CC(=O)NC1CC(C(N)=O)CCC1=O + methylamine, CN -> CN=C1CCC(C(N)=O)CC1NC(C)=O + water, O: imine formation with methylamine | -9 | -4
CC(=O)NC1CC(C(N)=O)CCC1=O + hydroxylamine, NO -> CC(=O)NC1CC(C(N)=O)CCC1=NO + water, O: oxime formation | -42 | -35
CC(=O)NC1CC(C(N)=O)CCC1=O + water, O -> CC(=O)NC1CC(C(=O)O)CCC1=O + ammonia, N: hydrolysis of the C(=O)-N bond | 16 | 12
CSC1CCN(NC(C)=O)C(=O)C1 + water, O -> acetic acid, CC(=O)O + CSC1CCN(N)C(=O)C1: hydrolysis of the C(=O)-N bond | 10 | 1
CSC1CCN(NC(C)=O)C(=O)C1 + methane, C -> ethane, CC + CSC1CCN(NC=O)C(=O)C1: exchange of groups with methane | 41 | 40
CSC1CCN(NC(C)=O)C(=O)C1 + chlorine, ClCl -> CSC1CCN(NC(=O)CCl)C(=O)C1 + hydrogen chloride, Cl: chlorination of a saturated carbon | -106 | -101
CSC1CCN(NC(C)=O)C(=O)C1 + hydrogen peroxide, OO -> CC(=O)NN1CCC(S(C)=O)CC1=O + water, O: oxidation of the sulfur atom with hydrogen peroxide | -218 | -211
CSC1CCN(NC(C)=O)C(=O)C1 + chlorine, ClCl -> CSC1CC(=O)N(NC(C)=O)C(Cl)C1 + hydrogen chloride, Cl: chlorination of a saturated carbon | -133 | -131
O=C(NC[N+](=O)[O-])c1cccc(O)c1 + methane, C -> Cc1cccc(O)c1 + O=CNC[N+](=O)[O-]: exchange of groups with methane | 41 | 26
O=C(NC[N+](=O)[O-])c1cccc(O)c1 + nitric acid, O[N+](=O)[O-] -> O=C(NC[N+](=O)[O-])c1cc(O)ccc1[N+](=O)[O-] + water, O: nitration of the aromatic ring with nitric acid | -100 | -93
O=C(NC[N+](=O)[O-])c1cccc(O)c1 + 3 hydrogen, [H][H] -> NCNC(=O)c1cccc(O)c1 + 2 water, O: reduction of the nitro group with hydrogen | -445 | -432
O=C(NC[N+](=O)[O-])c1cccc(O)c1 + water, O -> NC[N+](=O)[O-] + O=C(O)c1cccc(O)c1: hydrolysis of the C(=O)-N bond | 14 | 6
O=C(NC[N+](=O)[O-])c1cccc(O)c1 + chlorine, ClCl -> O=C(NC(Cl)[N+](=O)[O-])c1cccc(O)c1 + hydrogen chloride, Cl: chlorination of a saturated carbon | -100 | -97
O=C(NC[N+](=O)[O-])c1cccc(O)c1 + chlorine, ClCl -> O=C(NC[N+](=O)[O-])c1cc(O)cc(Cl)c1 + hydrogen chloride, Cl: chlorination of the aromatic ring | -119 | -117
O=C(NC[N+](=O)[O-])c1cccc(O)c1 + nitric acid, O[N+](=O)[O-] -> O=C(NC[N+](=O)[O-])c1cccc(O)c1[N+](=O)[O-] + water, O: nitration of the aromatic ring with nitric acid | -113 | -104
O=C(NC[N+](=O)[O-])c1cccc(O)c1 + chlorine, ClCl -> O=C(NC[N+](=O)[O-])c1cccc(O)c1Cl + hydrogen chloride, Cl: chlorination of the aromatic ring | -112 | -109
CC(=O)Oc1ccnc(C(C)(C)C)c1 + chlorine, ClCl -> CC(=O)Oc1ccnc(C(C)(C)CCl)c1 + hydrogen chloride, Cl: chlorination of a saturated carbon | -123 | -120
CC(=O)Oc1ccnc(C(C)(C)C)c1 + chlorine, ClCl -> CC(=O)Oc1ccnc(C(C)(C)C)c1Cl + hydrogen chloride, Cl: chlorination of the aromatic ring | -99 | -95
CC(=O)Oc1ccnc(C(C)(C)C)c1 + methane, C -> ethane, CC + CC(C)(C)c1cc(OC=O)ccn1: exchange of groups with methane | 44 | 43
CC(=O)Oc1ccnc(C(C)(C)C)c1 + nitric acid, O[N+](=O)[O-] -> CC(=O)Oc1cc([N+](=O)[O-])nc(C(C)(C)C)c1 + water, O: nitration of the aromatic ring with nitric acid | -122 | -116
CC(=O)Oc1ccnc(C(C)(C)C)c1 + nitric acid, O[N+](=O)[O-] -> CC(=O)Oc1ccnc(C(C)(C)C)c1[N+](=O)[O-] + water, O: nitration of the aromatic ring with nitric acid | -85 | -78
CC(=O)Oc1ccnc(C(C)(C)C)c1 + chlorine, ClCl -> CC(C)(C)c1cc(OC(=O)CCl)ccn1 + hydrogen chloride, Cl: chlorination of a saturated carbon | -94 | -90
CC(=O)Oc1ccnc(C(C)(C)C)c1 + water, O -> acetic acid, CC(=O)O + CC(C)(C)c1cc(O)ccn1: hydrolysis of the C(=O)-O bond | -14 | -19
CC(=O)Oc1ccnc(C(C)(C)C)c1 + chlorine, ClCl -> CC(=O)Oc1cc(Cl)nc(C(C)(C)C)c1 + hydrogen chloride, Cl: chlorination of the aromatic ring | -130 | -127
OB(O)[SiH2]COC(F)(F)F + chlorine, ClCl -> OB(O)[SiH2]C(Cl)OC(F)(F)F + hydrogen chloride, Cl: chlorination of a saturated carbon | -115 | -112
CC1CC(=O)N1 + chlorine, ClCl -> CC1(Cl)CC(=O)N1 + hydrogen chloride, Cl: chlorination of a saturated carbon | -135 | -132
CC1CC(=O)N1 + chlorine, ClCl -> CC1NC(=O)C1Cl + hydrogen chloride, Cl: chlorination of a saturated carbon | -111 | -109
CC(=O)c1cccc(CC(C)(C)C)c1 + hydrogen cyanide, C#N -> CC(C)(C)Cc1cccc(C(C)(O)C#N)c1: addition of hydrogen cyanide to the carbonyl group | -34 | 14
CC(=O)c1cccc(CC(C)(C)C)c1 + chlorine, ClCl -> CC(=O)c1ccc(Cl)c(CC(C)(C)C)c1 + hydrogen chloride, Cl: chlorination of the aromatic ring | -122 | -118
CC(=O)c1cccc(CC(C)(C)C)c1 + chlorine, ClCl -> CC(=O)c1cccc(CC(C)(C)CCl)c1 + hydrogen chloride, Cl: chlorination of a saturated carbon | -125 | -121
CC(=O)c1cccc(CC(C)(C)C)c1 + water, O -> CC(C)(C)Cc1cccc(C(C)(O)O)c1: hydration of the carbonyl group | -12 | 38
CC(=O)c1cccc(CC(C)(C)C)c1 + nitric acid, O[N+](=O)[O-] -> CC(=O)c1cccc(CC(C)(C)C)c1[N+](=O)[O-] + water, O: nitration of the aromatic ring with nitric acid | -96 | -88
CC(=O)c1cccc(CC(C)(C)C)c1 + methanol, CO -> COC(C)(O)c1cccc(CC(C)(C)C)c1: addition of methanol to the carbonyl group | -29 | 27
CC(=O)c1cccc(CC(C)(C)C)c1 + hydrogen, [H][H] -> CC(O)c1cccc(CC(C)(C)C)c1: hydrogenation of the C=O bond | -51 | -14
CC(=O)c1cccc(CC(C)(C)C)c1 + chlorine, ClCl -> CC(=O)c1cc(Cl)cc(CC(C)(C)C)c1 + hydrogen chloride, Cl: chlorination of the aromatic ring | -123 | -121
CC(=O)OCC(=O)OCC(N)=O + chlorine, ClCl -> NC(=O)COC(=O)COC(=O)CCl + hydrogen chloride, Cl: chlorination of a saturated carbon | -87 | -85
CC(=O)OCC(=O)OCC(N)=O + methane, C -> ethyl acetate, CCOC(C)=O + NC(=O)COC=O: exchange of groups with methane | 36 | 19
CC(=O)OCC(=O)OCC(N)=O + methane, C -> ethane, CC + NC(=O)COC(=O)COC=O: exchange of groups with methane | 46 | 45
CC(=O)OCC(=O)OCC(N)=O + water, O -> acetic acid, CC(=O)O + NC(=O)COC(=O)CO: hydrolysis of the C(=O)-O bond | 16 | 4
CC(=O)OCC(=O)OCC(N)=O + water, O -> CC(=O)OCC(=O)OCC(=O)O + ammonia, N: hydrolysis of the C(=O)-N bond | 18 | 16
CC(=O)OCC(=O)OCC(N)=O + water, O -> CC(=O)OCC(=O)O + NC(=O)CO: hydrolysis of the C(=O)-O bond | 17 | 5
CC(=O)OCC(=O)OCC(N)=O + chlorine, ClCl -> CC(=O)OC(Cl)C(=O)OCC(N)=O + hydrogen chloride, Cl: chlorination of a saturated carbon | -103 | -101
CCC(C(=O)NCOC(C)=O)S(C)(=O)=O + chlorine, ClCl -> CCC(C(=O)NC(Cl)OC(C)=O)S(C)(=O)=O + hydrogen chloride, Cl: chlorination of a saturated carbon | -104 | -101
CCC(C(=O)NCOC(C)=O)S(C)(=O)=O + methane, C -> CC(=O)OCNC=O + CCC(C)S(C)(=O)=O: exchange of groups with methane | 36 | 23
CCC(C(=O)NCOC(C)=O)S(C)(=O)=O + chlorine, ClCl -> CC(=O)OCNC(=O)C(C(C)Cl)S(C)(=O)=O + hydrogen chloride, Cl: chlorination of a saturated carbon | -110 | -104
CCC(C(=O)NCOC(C)=O)S(C)(=O)=O + water, O -> CC(=O)OCN + CCC(C(=O)O)S(C)(=O)=O: hydrolysis of the C(=O)-N bond | 31 | 20
CCC(C(=O)NCOC(C)=O)S(C)(=O)=O + methane, C -> ethane, CC + CCC(C(=O)NCOC=O)S(C)(=O)=O: exchange of groups with methane | 47 | 45
CCC(C(=O)NCOC(C)=O)S(C)(=O)=O + water, O -> acetic acid, CC(=O)O + CCC(C(=O)NCO)S(C)(=O)=O: hydrolysis of the C(=O)-O bond | 10 | 6
CCc1ccc2cccc(-c3ccccc3)c2c1 + nitric acid, O[N+](=O)[O-] -> CCc1ccc2cc([N+](=O)[O-])cc(-c3ccccc3)c2c1 + water, O: nitration of the aromatic ring with nitric acid | -131 | -124
CCc1ccc2cccc(-c3ccccc3)c2c1 + nitric acid, O[N+](=O)[O-] -> CCc1ccc2cccc(-c3ccccc3[N+](=O)[O-])c2c1 + water, O: nitration of the aromatic ring with nitric acid | -117 | -109
CCc1ccc2cccc(-c3ccccc3)c2c1 + chlorine, ClCl -> CCc1ccc2cccc(-c3ccc(Cl)cc3)c2c1 + hydrogen chloride, Cl: chlorination of the aromatic ring | -123 | -121
CCc1ccc2cccc(-c3ccccc3)c2c1 + chlorine, ClCl -> CCc1ccc2cccc(-c3ccccc3)c2c1Cl + hydrogen chloride, Cl: chlorination of the aromatic ring | -96 | -92
CCc1ccc2cccc(-c3ccccc3)c2c1 + chlorine, ClCl -> ClCCc1ccc2cccc(-c3ccccc3)c2c1 + hydrogen chloride, Cl: chlorination of a saturated carbon | -121 | -118
CCc1ccc2cccc(-c3ccccc3)c2c1 + chlorine, ClCl -> CC(Cl)c1ccc2cccc(-c3ccccc3)c2c1 + hydrogen chloride, Cl: chlorination of a saturated carbon | -128 | -124
CCc1ccc2cccc(-c3ccccc3)c2c1 + methane, C -> ethane, CC + Cc1ccc2cccc(-c3ccccc3)c2c1: exchange of groups with methane | 13 | 7